## Computed electron affinities of radicals (isolated molecules, 298.15 K, ±0.6 kcal/mol)

radical: anion, electron affinity (kcal/mol)
C=CC(OC(=O)[CH]CCO)N(C)C: C=CC(OC(=O)[CH-]CCO)N(C)C, 51.1
[O]C(=O)c1nc(O)ns1: O=C([O-])c1nc(O)ns1, 101.1
[O]c1nsc(C(=O)O)n1: O=C(O)c1nc([O-])ns1, 83.8
[C]#Cc1ccc2ccc(C(C)(C)C)cc2n1: [C-]#Cc1ccc2ccc(C(C)(C)C)cc2n1, 79.6
CC(C)(C)c1ccccc1COC1(C([O])c2ccccn2)CCC1: CC(C)(C)c1ccccc1COC1(C([O-])c2ccccn2)CCC1, 59.1